Calculated bond dissociation enthalpies (isolated molecules, 298.15 K, machine-learned potential, ±0.5 kcal/mol)

C=CCCC(=O)C=[N+]=[N-]

{"bond": "C-H", "radicals_formed": "[CH]=CCCC(=O)C=[N+]=[N-] + hydrogen atom ([H])", "bond_dissociation_enthalpy_kcal_per_mol": 111.0}
{"bond": "C-H", "radicals_formed": "C=[C]CCC(=O)C=[N+]=[N-] + hydrogen atom ([H])", "bond_dissociation_enthalpy_kcal_per_mol": 108.7}
{"bond": "C-H", "radicals_formed": "C=CCCC(=O)[C]=[N+]=[N-] + hydrogen atom ([H])", "bond_dissociation_enthalpy_kcal_per_mol": 103.9}
{"bond": "C-C", "radicals_formed": "vinyl radical ([CH]=C) + [CH2]CC(=O)C=[N+]=[N-]", "bond_dissociation_enthalpy_kcal_per_mol": 99.4}
{"bond": "C-H", "radicals_formed": "C=CC[CH]C(=O)C=[N+]=[N-] + hydrogen atom ([H])", "bond_dissociation_enthalpy_kcal_per_mol": 93.1}
{"bond": "C-C", "radicals_formed": "C=CCC[C]=O + [CH]=[N+]=[N-]", "bond_dissociation_enthalpy_kcal_per_mol": 87.9}
{"bond": "C-H", "radicals_formed": "C=C[CH]CC(=O)C=[N+]=[N-] + hydrogen atom ([H])", "bond_dissociation_enthalpy_kcal_per_mol": 85.2}
{"bond": "C-C", "radicals_formed": "[CH2]CC=C + [N-]=[N+]=C[C]=O", "bond_dissociation_enthalpy_kcal_per_mol": 83.1}
{"bond": "C-C", "radicals_formed": "allyl radical ([CH2]C=C) + [CH2]C(=O)C=[N+]=[N-]", "bond_dissociation_enthalpy_kcal_per_mol": 69.1}

CC#CCC(=O)C=[N+]=[N-]

{"bond": "C-C", "radicals_formed": "methyl radical ([CH3]) + [C]#CCC(=O)C=[N+]=[N-]", "bond_dissociation_enthalpy_kcal_per_mol": 126.2}
{"bond": "C-C", "radicals_formed": "[C]#CC + [CH2]C(=O)C=[N+]=[N-]", "bond_dissociation_enthalpy_kcal_per_mol": 119.1}
{"bond": "C-H", "radicals_formed": "CC#CCC(=O)[C]=[N+]=[N-] + hydrogen atom ([H])", "bond_dissociation_enthalpy_kcal_per_mol": 105.8}
{"bond": "C-H", "radicals_formed": "[CH2]C#CCC(=O)C=[N+]=[N-] + hydrogen atom ([H])", "bond_dissociation_enthalpy_kcal_per_mol": 91.1}
{"bond": "C-C", "radicals_formed": "CC#CC[C]=O + [CH]=[N+]=[N-]", "bond_dissociation_enthalpy_kcal_per_mol": 90.7}
{"bond": "C-H", "radicals_formed": "CC#C[CH]C(=O)C=[N+]=[N-] + hydrogen atom ([H])", "bond_dissociation_enthalpy_kcal_per_mol": 83.8}
{"bond": "C-C", "radicals_formed": "[CH2]C#CC + [N-]=[N+]=C[C]=O", "bond_dissociation_enthalpy_kcal_per_mol": 72.1}

CC(=O)CC(=O)C=[N+]=[N-]

{"bond": "C-H", "radicals_formed": "CC(=O)CC(=O)[C]=[N+]=[N-] + hydrogen atom ([H])", "bond_dissociation_enthalpy_kcal_per_mol": 105.6}
{"bond": "C-H", "radicals_formed": "[CH2]C(=O)CC(=O)C=[N+]=[N-] + hydrogen atom ([H])", "bond_dissociation_enthalpy_kcal_per_mol": 96.2}
{"bond": "C-H", "radicals_formed": "CC(=O)[CH]C(=O)C=[N+]=[N-] + hydrogen atom ([H])", "bond_dissociation_enthalpy_kcal_per_mol": 91.1}
{"bond": "C-C", "radicals_formed": "CC(=O)C[C]=O + [CH]=[N+]=[N-]", "bond_dissociation_enthalpy_kcal_per_mol": 90.0}
{"bond": "C-C", "radicals_formed": "methyl radical ([CH3]) + [N-]=[N+]=CC(=O)C[C]=O", "bond_dissociation_enthalpy_kcal_per_mol": 86.1}
{"bond": "C-C", "radicals_formed": "acetyl radical (C[C]=O) + [CH2]C(=O)C=[N+]=[N-]", "bond_dissociation_enthalpy_kcal_per_mol": 77.9}
{"bond": "C-C", "radicals_formed": "[CH2]C(C)=O + [N-]=[N+]=C[C]=O", "bond_dissociation_enthalpy_kcal_per_mol": 77.4}